Isomers, calculated (gas phase, 298.15 K)

**C5H7FO (±0.007 eV)**

isomer: enthalpy above the lowest of these (eV)
FC/C=C/[C@H]1CO1: 0.000
FC/C=C\[C@H]1CO1: 0.094

**C8H12F3N (±0.01 eV)**

C=C(C)CN(C)/C=C\C(F)(F)F: 0.215
C=C(C)CN(C)/C=C/C(F)(F)F: 0.000

**C10H12N2O2 (±0.01 eV)**

Nc1ccc([C@H]2N[C@@H]2CC(=O)O)cc1: 0.040
Nc1ccc([C@H]2N[C@H]2CC(=O)O)cc1: 0.000

**C15H15NS (±0.012 eV)**

C=CC[C@H](C=C)S/C=C/c1ccc(C#N)cc1: 0.000
C=CC[C@H](C=C)S/C=C\c1ccc(C#N)cc1: 0.019

**C13H22S (±0.01 eV)**

C1CCC23CCCC[C@H]2CSC[C@@H]3C1: 0.000
C1CC[C@]23CCCC[C@@H]2CSC[C@@H]3C1: 0.205

**C11H10N2O (±0.01 eV)**

C=C/C(Cc1ccc(C#N)cc1)=N\O: 0.032
C=C/C(Cc1ccc(C#N)cc1)=N/O: 0.000

**C8H8FNO (±0.02 eV)**

FCO/C=C\c1ccncc1: 0.670
O/N=C/Cc1ccc(F)cc1: 1.294
O=C(CCF)c1ccncc1: 0.000
O=C(CF)Cc1ccncc1: 0.109
C/C(=N\O)c1ccc(F)cc1: 1.064

**C10H10N2O (±0.01 eV)**

C=C[C@H](N/C=C\C#N)c1ccco1: 0.000
C=C[C@H](N/C=C/C#N)c1ccco1: 0.003